Enthalpies of isomers of C10H16ClF3O2S, computed (isolated molecules, 298.15 K, ±0.3 kcal/mol)

isomer: relative enthalpy (kcal/mol)
- CC(C)(CC(F)(F)F)S[C@@H]1CC[C@@](O)(Cl)[C@H]1O: 0.7
- CC(C)(CC(F)(F)F)S[C@@H]1CC[C@](O)(Cl)[C@H]1O: 0.3
- CC(C)(CC(F)(F)F)S[C@@H]1CC[C@@](O)(Cl)[C@@H]1O: 0.0
- CC(C)(CC(F)(F)F)S[C@@H]1CC[C@](O)(Cl)[C@@H]1O: 0.6